Calculated positions (Å) and forces (eV/Å, ±0.009), distorted molecules. Atoms in the order of the SMILES, hydrogens last

# C[C@@H]1O[C@H]1C(F)F

Energy above the relaxed shape: 0.112 eV

Positions:
C1 0.843 -1.556 0.900
C2 -0.234 -0.621 0.350
O3 -0.606 -0.756 -1.032
C4 0.087 0.437 -0.587
C5 -0.730 1.665 -0.651
F6 -0.730 2.111 -1.938
F7 -0.166 2.618 0.121
H8 0.419 -2.554 1.086
H9 1.294 -1.180 1.802
H10 1.634 -1.660 0.139
H11 -1.081 -0.414 1.073
H12 1.105 0.538 -0.989
H13 -1.762 1.476 -0.362

Forces:
C1 -0.407 -0.223 -1.320
C2 -0.301 -0.160 1.493
O3 0.190 0.381 0.693
C4 0.708 -0.721 -0.630
C5 -0.185 -0.122 -0.553
F6 -0.050 0.204 0.208
F7 -0.108 0.200 0.063
H8 0.136 0.369 0.002
H9 -0.039 0.239 0.358
H10 -0.298 -0.015 0.306
H11 0.808 -0.358 -1.042
H12 -0.440 -0.013 0.282
H13 -0.016 0.221 0.138

# C=C(C)c1ccc(C2CCC2)cc1

Energy above the relaxed shape: 9.955 eV

Positions:
C1 -2.816 -1.586 -3.127
C2 -2.753 -0.523 -1.927
C3 -3.981 0.165 -1.494
C4 -1.546 -0.451 -1.262
C5 -1.536 0.038 0.277
C6 -0.388 0.154 0.813
C7 0.824 0.166 0.139
C8 2.213 0.325 0.956
C9 2.488 -0.390 2.091
C10 3.239 0.754 2.842
C11 2.338 1.569 1.655
C12 0.779 -0.167 -1.081
C13 -0.262 -0.514 -2.062
H14 -3.658 -1.850 -3.597
H15 -2.134 -2.261 -3.195
H16 -3.961 1.303 -1.441
H17 -4.226 -0.151 -0.410
H18 -4.880 -0.186 -2.115
H19 -2.225 -0.006 0.729
H20 -0.231 0.425 1.792
H21 3.090 0.157 0.294
H22 3.286 -1.392 2.113
H23 1.689 -0.670 2.822
H24 3.184 1.116 3.811
H25 4.306 0.796 2.477
H26 1.576 1.808 2.272
H27 2.843 2.423 1.262
H28 1.706 -0.275 -1.740
H29 -0.226 -0.756 -2.916

Forces:
C1 -1.275 8.056 6.600
C2 -1.970 -5.145 -5.840
C3 -2.407 0.249 1.105
C4 3.574 2.008 1.155
C5 12.570 -1.859 -16.549
C6 4.197 1.512 1.811
C7 2.425 0.065 5.130
C8 -2.417 0.730 -6.986
C9 3.290 -7.087 8.268
C10 1.111 0.933 -5.688
C11 4.138 1.611 2.324
C12 2.764 -2.756 -11.348
C13 -4.107 4.342 18.898
H14 -3.447 -0.142 -1.585
H15 4.788 -3.616 -0.247
H16 0.244 -1.416 -0.356
H17 0.361 0.399 -1.536
H18 1.328 0.743 0.842
H19 -16.949 -0.713 10.325
H20 -0.539 0.354 2.654
H21 -0.831 0.418 -0.251
H22 -2.646 2.328 -0.631
H23 -0.018 -0.027 -1.157
H24 -0.651 0.032 1.875
H25 -0.964 -0.122 0.601
H26 -3.158 1.070 1.184
H27 -0.067 0.576 -0.609
H28 -0.223 0.469 1.639
H29 0.876 -3.012 -11.630